Computed tautomeric equilibria (gas phase, 298.15 K, ±0.4 kcal/mol):

tautomer A: tautomer B, ΔH (A to B) (kcal/mol), ΔG (A to B) (kcal/mol), B at equilibrium (%)
C#Cc1ncn[nH]1: C#Cc1nnc[nH]1, 5.6, 5.6, <1
C#Cc1ncn[nH]1: C#Cc1nc[nH]n1, 0.7, 0.7, 23
NC(=O)CC=C=CC=O: NC(O)=CC=C=CC=O, 16.9, 18.6, <1
NC(=O)CC=C=CC=O: N=C(O)CC=C=CC=O, 11.3, 12.0, <1
CC(C)C(=O)C=CCO: CC(C)=C(O)C=CCO, 9.2, 8.5, <1
O=[N+]([O-])CC=Cc1ccccc1: [O-][N+](O)=CC=Cc1ccccc1, 5.2, 5.4, <1
CC(=O)C=CC[SiH3]: C=C(O)C=CC[SiH3], 10.5, 11.1, <1
CC(=O)CC1C(=O)NC1C(C)C: C=C(O)CC1C(O)=NC1C(C)C, 27.2, 28.0, <1
CC(=O)CC1C(=O)NC1C(C)C: CC(O)=CC1=C(O)NC1C(C)C, 34.5, 35.1, <1
CC(=O)CC1C(=O)NC1C(C)C: CC(=O)CC1C(O)=NC1C(C)C, 15.2, 16.0, <1
CC(=O)CC1C(=O)NC1C(C)C: C=C(O)CC1C(=O)NC1C(C)C, 9.4, 10.6, <1
NC(=O)c1cc(F)no1: N=C(O)c1cc(F)no1, 12.2, 12.7, <1
NC(=O)c1nc(N(O)C(F)(F)F)cs1: N=C(O)c1nc(N(O)C(F)(F)F)cs1, 12.6, 13.1, <1